Conformers (calculated, isolated molecules, atoms numbered as in the SMILES, hydrogens last, machine-learned potential, ±0.004 eV)

NC(=O)[C@]12COC[C@H]1NCN2

| conformer | shape | relative energy (eV) |
| --- | --- | --- |
| 1 | H12-N1-C2-O3 0°; N1-C2-C4-C5 -119° | 0.000 |
| 2 | H12-N1-C2-O3 0°; N1-C2-C4-C5 -110° | 0.070 |
| 3 | H12-N1-C2-O3 173°; N1-C2-C4-C5 -130° | 0.208 |
| 4 | H12-N1-C2-O3 -5°; N1-C2-C4-C5 -98° | 0.227 |

NC(=O)[C@@H]1CC[C@@H](F)CC1

| conformer | shape | relative energy (eV) |
| --- | --- | --- |
| 1 | H11-N1-C2-O3 177°; N1-C2-C4-C5 -118°; C2 on C4 equatorial; F8 on C7 equatorial | 0.000 |
| 2 | H11-N1-C2-O3 -1°; N1-C2-C4-C5 62°; C2 on C4 equatorial; F8 on C7 equatorial | 0.078 |
| 3 | H11-N1-C2-O3 -172°; N1-C2-C4-C5 -134° | 0.207 |
| 4 | H11-N1-C2-O3 -175°; N1-C2-C4-C5 -97° | 0.216 |
| 5 | H11-N1-C2-O3 -173°; N1-C2-C4-C5 108° | 0.299 |

COc1cccc2cccnc12

| conformer | shape | relative energy (eV) |
| --- | --- | --- |
| 1 | C1-O2-C3-C4 0° | 0.000 |
| 2 | C1-O2-C3-C4 -178° | 0.115 |

C[C@H]1C[C@H](C(F)F)[C@H](CC(F)F)N(C=O)C1

| conformer | shape | relative energy (eV) |
| --- | --- | --- |
| 1 | C3-C4-C5-F6 -54°; C4-C8-C9-C10 -176°; C8-C9-C10-F11 -165°; C8-N13-C14-O15 2° | 0.000 |
| 2 | C3-C4-C5-F6 -50°; C4-C8-C9-C10 -177°; C8-C9-C10-F11 -59°; C8-N13-C14-O15 176° | 0.038 |
| 3 | C3-C4-C5-F6 66°; C4-C8-C9-C10 -178°; C8-C9-C10-F11 75°; C8-N13-C14-O15 176° | 0.074 |
| 4 | C3-C4-C5-F6 -57°; C4-C8-C9-C10 95°; C8-C9-C10-F11 179°; C8-N13-C14-O15 -5° | 0.113 |
| 5 | C3-C4-C5-F6 55°; C4-C8-C9-C10 169°; C8-C9-C10-F11 -177°; C8-N13-C14-O15 -166° | 0.118 |

C#CC[C@@H]1CC[C@@H](CC=C)CC1

| conformer | shape | relative energy (eV) |
| --- | --- | --- |
| 1 | C2-C3-C4-C5 -175°; C6-C7-C8-C9 -63°; C7-C8-C9-C10 120°; C3 on C4 equatorial; C8 on C7 equatorial | 0.000 |
| 2 | C2-C3-C4-C5 -175°; C6-C7-C8-C9 -172°; C7-C8-C9-C10 -120°; C3 on C4 equatorial; C8 on C7 equatorial | 0.002 |
| 3 | C2-C3-C4-C5 62°; C6-C7-C8-C9 -173°; C7-C8-C9-C10 -119°; C3 on C4 equatorial; C8 on C7 equatorial | 0.008 |
| 4 | C2-C3-C4-C5 -174°; C6-C7-C8-C9 63°; C7-C8-C9-C10 -115°; C3 on C4 equatorial; C8 on C7 equatorial | 0.036 |
| 5 | C2-C3-C4-C5 -175°; C6-C7-C8-C9 63°; C7-C8-C9-C10 116°; C3 on C4 equatorial; C8 on C7 equatorial | 0.038 |

O=[N+]([O-])COB(O)c1nccnc1CNc1c[nH]cn1

| conformer | shape | relative energy (eV) |
| --- | --- | --- |
| 1 | O1-N2-C4-O5 1°; N2-C4-O5-B6 -84°; C4-O5-B6-O7 -6°; O5-B6-O7-H23 -174°; O5-B6-C8-N9 165°; hydrogen bond O7-H···N9 2.16 Å; hydrogen bond N15-H···O5 2.22 Å | 0.000 |
| 2 | O1-N2-C4-O5 -6°; N2-C4-O5-B6 137°; C4-O5-B6-O7 7°; O5-B6-O7-H23 173°; O5-B6-C8-N9 -154°; hydrogen bond N15-H···O1 2.23 Å | 0.012 |
| 3 | O1-N2-C4-O5 -168°; N2-C4-O5-B6 -127°; C4-O5-B6-O7 1°; O5-B6-O7-H23 179°; O5-B6-C8-N9 -178°; hydrogen bond O7-H···N9 2.19 Å | 0.023 |
| 4 | O1-N2-C4-O5 11°; N2-C4-O5-B6 -91°; C4-O5-B6-O7 -3°; O5-B6-O7-H23 -179°; O5-B6-C8-N9 179°; hydrogen bond O7-H···N9 2.18 Å | 0.028 |
| 5 | O1-N2-C4-O5 -11°; N2-C4-O5-B6 66°; C4-O5-B6-O7 -170°; O5-B6-O7-H23 4°; O5-B6-C8-N9 34° | 0.243 |